Reaction enthalpies from bond strengths (computed, isolated molecules, 298.15 K, bond dissociation enthalpies in kcal/mol, from a machine-learned potential, ±0.5 kcal/mol)

CCCCCCOC + hydrogen fluoride (F) → CCCCF + CCOC; broken C-C in CCCCCCOC 89.1, F-H in hydrogen fluoride (F) 136.3; formed C-F in CCCCF 113.1, C-H in CCOC 102.5; ΔH 225.4 - 215.6 = 9.8 kcal/mol

O=CCC(O)C(=O)O + methane (C) → CCC(O)C(=O)O + formaldehyde (C=O); broken C-C in O=CCC(O)C(=O)O 84.9, C-H in methane (C) 104.7; formed C-C in CCC(O)C(=O)O 91.2, C-H in formaldehyde (C=O) 88.1; ΔH 189.6 - 179.3 = 10.3 kcal/mol

C#CC(C)CCC(=O)O + hydrogen ([H][H]) → acetylene (C#C) + CCCCC(=O)O; broken C-C in C#CC(C)CCC(=O)O 124.5, H-H in hydrogen ([H][H]) 104.1; formed C-H in acetylene (C#C) 133.2, C-H in CCCCC(=O)O 98.9; ΔH 228.6 - 232.1 = -3.5 kcal/mol